# Computed bond strengths (gas phase, 298.15 K, some bonds left out, ±0.5 kcal/mol)

## Brc1ccccc1

bond	radicals formed	bond dissociation enthalpy (kcal/mol)
C-H	Brc1[c]cccc1 + [H]	114.0
C-H	Brc1cc[c]cc1 + [H]	113.4
C-H	Brc1c[c]ccc1 + [H]	112.8
C-Br	[Br] + [c]1ccccc1	82.1

## CC(=O)Oc1ccccc1

bond	radicals formed	bond dissociation enthalpy (kcal/mol)
C-H	CC(=O)Oc1[c]cccc1 + [H]	113.9
C-H	CC(=O)Oc1cc[c]cc1 + [H]	113.4
C-H	CC(=O)Oc1c[c]ccc1 + [H]	112.9
C-O	CC([O])=O + [c]1ccccc1	99.8
C-H	[CH2]C(=O)Oc1ccccc1 + [H]	98.5
C-O	C[C]=O + [O]c1ccccc1	76.1

## CC(=O)c1ccccc1

bond	radicals formed	bond dissociation enthalpy (kcal/mol)
C-H	CC(=O)c1cc[c]cc1 + [H]	112.8
C-H	CC(=O)c1c[c]ccc1 + [H]	112.7
C-H	CC(=O)c1[c]cccc1 + [H]	111.8
C-C	C[C]=O + [c]1ccccc1	97.7
C-H	[CH2]C(=O)c1ccccc1 + [H]	96.7
C-C	[CH3] + O=[C]c1ccccc1	84.9

## CC(C)(C)c1ccccc1

bond	radicals formed	bond dissociation enthalpy (kcal/mol)
C-H	CC(C)(C)c1cc[c]cc1 + [H]	112.9
C-H	CC(C)(C)c1c[c]ccc1 + [H]	112.3
C-H	CC(C)(C)c1[c]cccc1 + [H]	111.2
C-H	[CH2]C(C)(C)c1ccccc1 + [H]	102.0
C-C	C[C](C)C + [c]1ccccc1	98.1
C-C	[CH3] + C[C](C)c1ccccc1	75.8

## CN(C)c1ccccc1

bond	radicals formed	bond dissociation enthalpy (kcal/mol)
C-H	CN(C)c1cc[c]cc1 + [H]	113.7
C-H	CN(C)c1c[c]ccc1 + [H]	112.1
C-H	CN(C)c1[c]cccc1 + [H]	111.1
C-N	C[N]C + [c]1ccccc1	94.2
C-H	[CH2]N(C)c1ccccc1 + [H]	90.0
C-N	[CH3] + C[N]c1ccccc1	69.6

## COCc1ccccc1

bond	radicals formed	bond dissociation enthalpy (kcal/mol)
C-H	COCc1cc[c]cc1 + [H]	112.8
C-H	COCc1[c]cccc1 + [H]	112.6
C-H	COCc1c[c]ccc1 + [H]	112.5
C-C	[CH2]OC + [c]1ccccc1	98.8
C-H	[CH2]OCc1ccccc1 + [H]	96.5
C-O	[CH3] + [O]Cc1ccccc1	83.7
C-H	CO[CH]c1ccccc1 + [H]	83.3
C-O	C[O] + [CH2]c1ccccc1	72.8

## COP(=O)(OC)c1ccccc1

bond	radicals formed	bond dissociation enthalpy (kcal/mol)
C-H	COP(=O)(OC)c1[c]cccc1 + [H]	113.2
C-H	COP(=O)(OC)c1c[c]ccc1 + [H]	112.8
C-H	COP(=O)(OC)c1cc[c]cc1 + [H]	112.6
O-P	C[O] + CO[P](=O)c1ccccc1	109.4
C-P	CO[P](=O)OC + [c]1ccccc1	103.4
C-H	[CH2]OP(=O)(OC)c1ccccc1 + [H]	99.2
C-O	[CH3] + COP([O])(=O)c1ccccc1	90.5

## COc1ccc(-c2ccccc2)cc1

bond	radicals formed	bond dissociation enthalpy (kcal/mol)
C-C	COc1cc[c]cc1 + [c]1ccccc1	118.8
C-H	COc1ccc(-c2cc[c]cc2)cc1 + [H]	113.0
C-H	COc1ccc(-c2c[c]ccc2)cc1 + [H]	112.5
C-H	COc1[c]cc(-c2ccccc2)cc1 + [H]	112.5
C-H	COc1ccc(-c2[c]cccc2)cc1 + [H]	112.4
C-H	COc1c[c]c(-c2ccccc2)cc1 + [H]	112.3
C-O	C[O] + [c]1ccc(-c2ccccc2)cc1	102.0
C-H	[CH2]Oc1ccc(-c2ccccc2)cc1 + [H]	97.6
C-O	[CH3] + [O]c1ccc(-c2ccccc2)cc1	63.0